**Addition of hydrogen cyanide to the carbonyl group with C#N by substituent (computed, gas phase, 298.15 K, ±0.8 kcal/mol)**

substituent: molecule; product; reaction enthalpy (kcal/mol)
nitro: O=C(C[N+](=O)[O-])c1cccc(C2CC2)c1; N#CC(O)(C[N+](=O)[O-])c1cccc(C2CC2)c1; -10.1
hydroxymethyl: O=C(CCO)c1cccc(C2CC2)c1; N#CC(O)(CCO)c1cccc(C2CC2)c1; -8.6
methyl: CCC(=O)c1cccc(C2CC2)c1; CCC(O)(C#N)c1cccc(C2CC2)c1; -7.6
methoxycarbonyl: COC(=O)CC(=O)c1cccc(C2CC2)c1; COC(=O)CC(O)(C#N)c1cccc(C2CC2)c1; -10.1
phenyl: O=C(Cc1ccccc1)c1cccc(C2CC2)c1; N#CC(O)(Cc1ccccc1)c1cccc(C2CC2)c1; -9.7
fluoro: O=C(CF)c1cccc(C2CC2)c1; N#CC(O)(CF)c1cccc(C2CC2)c1; -10.4
methylthio: CSCC(=O)c1cccc(C2CC2)c1; CSCC(O)(C#N)c1cccc(C2CC2)c1; -9.5
chloro: O=C(CCl)c1cccc(C2CC2)c1; N#CC(O)(CCl)c1cccc(C2CC2)c1; -9.7